Computed positions (Å), relaxed molecules. Atoms in the order of the SMILES, hydrogens last

atom	x (Å)	y (Å)	z (Å)
C1	1.928	-0.535	-0.761
N2	0.922	-0.269	-1.489
C3	-0.424	-0.582	-1.040
C4	-1.188	0.702	-0.814
C5	-2.609	0.615	-0.216
C6	-2.291	1.888	0.598
C7	-0.790	1.594	0.384
C8	1.988	-1.185	0.574
C9	3.082	-2.127	0.843
O10	3.133	-0.798	1.347
H11	2.911	-0.258	-1.143
H12	-0.464	-1.192	-0.132
H13	-0.902	-1.155	-1.839
H14	-1.191	1.293	-1.731
H15	-3.455	0.636	-0.900
H16	-2.700	-0.255	0.436
H17	-2.659	1.946	1.619
H18	-2.596	2.784	0.060
H19	-0.389	0.989	1.201
H20	-0.118	2.428	0.201
H21	1.083	-1.280	1.156
H22	3.792	-2.343	0.056
H23	2.938	-2.899	1.588

SMILES: C(=N/CC1CCC1)/[C@H]1CO1

atom	x (Å)	y (Å)	z (Å)
O1	-2.984	-0.085	-0.567
C2	-2.354	0.904	-0.844
O3	-2.816	2.146	-0.622
C4	-0.988	0.925	-1.466
C5	-0.440	-0.470	-1.677
C6	0.866	-0.449	-2.449
O7	1.212	0.335	-3.284
O8	1.639	-1.488	-2.055
C9	0.965	-2.244	-1.032
C10	-0.095	-1.314	-0.437
C11	0.401	-0.487	0.721
C12	1.687	0.061	0.743
C13	2.103	0.860	1.800
C14	1.228	1.114	2.848
Cl15	1.743	2.112	4.164
C16	-0.052	0.579	2.854
C17	-0.456	-0.218	1.788
H18	-3.693	2.047	-0.230
H19	-1.046	1.449	-2.420
H20	-0.333	1.521	-0.830
H21	-1.148	-1.041	-2.286
H22	1.716	-2.560	-0.314
H23	0.512	-3.121	-1.496
H24	-0.965	-1.880	-0.115
H25	2.376	-0.129	-0.069
H26	3.096	1.286	1.814
H27	-0.717	0.780	3.679
H28	-1.455	-0.633	1.782

SMILES: O=C(O)C[C@H]1C(=O)OC[C@H]1c1ccc(Cl)cc1